**Computed bond dissociation enthalpies (gas phase, 298.15 K, from a machine-learned potential, ±0.02 eV)**

NC(C=O)C(=O)NCOC(F)(F)F:

{"bond": "C-N", "radicals_formed": "[NH2] + O=C[CH]C(=O)NCOC(F)(F)F", "bond_dissociation_enthalpy_ev": 3.489}
{"bond": "C-C", "radicals_formed": "N[CH]C(=O)NCOC(F)(F)F + [CH]=O", "bond_dissociation_enthalpy_ev": 3.107}
{"bond": "C-C", "radicals_formed": "N[CH]C=O + O=[C]NCOC(F)(F)F", "bond_dissociation_enthalpy_ev": 2.907}
{"bond": "C-N", "radicals_formed": "NC([C]=O)C=O + [NH]COC(F)(F)F", "bond_dissociation_enthalpy_ev": 4.400}
{"bond": "C-N", "radicals_formed": "[NH]C(=O)C(N)C=O + [CH2]OC(F)(F)F", "bond_dissociation_enthalpy_ev": 4.481}
{"bond": "C-O", "radicals_formed": "[CH2]NC(=O)C(N)C=O + [O]C(F)(F)F", "bond_dissociation_enthalpy_ev": 4.029}
{"bond": "C-O", "radicals_formed": "NC(C=O)C(=O)NC[O] + F[C](F)F", "bond_dissociation_enthalpy_ev": 4.487}
{"bond": "C-F", "radicals_formed": "NC(C=O)C(=O)NCO[C](F)F + [F]", "bond_dissociation_enthalpy_ev": 5.576}
{"bond": "N-H", "radicals_formed": "[NH]C(C=O)C(=O)NCOC(F)(F)F + [H]", "bond_dissociation_enthalpy_ev": 4.441}
{"bond": "C-H", "radicals_formed": "N[C](C=O)C(=O)NCOC(F)(F)F + [H]", "bond_dissociation_enthalpy_ev": 3.322}
{"bond": "C-H", "radicals_formed": "NC([C]=O)C(=O)NCOC(F)(F)F + [H]", "bond_dissociation_enthalpy_ev": 4.051}
{"bond": "N-H", "radicals_formed": "NC(C=O)C(=O)[N]COC(F)(F)F + [H]", "bond_dissociation_enthalpy_ev": 4.947}
{"bond": "C-H", "radicals_formed": "NC(C=O)C(=O)N[CH]OC(F)(F)F + [H]", "bond_dissociation_enthalpy_ev": 4.210}

NC(C=O)C(=O)NCS:

{"bond": "C-N", "radicals_formed": "[NH2] + O=C[CH]C(=O)NCS", "bond_dissociation_enthalpy_ev": 3.444}
{"bond": "C-C", "radicals_formed": "N[CH]C(=O)NCS + [CH]=O", "bond_dissociation_enthalpy_ev": 3.111}
{"bond": "C-C", "radicals_formed": "N[CH]C=O + O=[C]NCS", "bond_dissociation_enthalpy_ev": 2.909}
{"bond": "C-N", "radicals_formed": "NC([C]=O)C=O + [NH]CS", "bond_dissociation_enthalpy_ev": 4.403}
{"bond": "C-N", "radicals_formed": "[NH]C(=O)C(N)C=O + [CH2]S", "bond_dissociation_enthalpy_ev": 4.145}
{"bond": "C-S", "radicals_formed": "[CH2]NC(=O)C(N)C=O + [SH]", "bond_dissociation_enthalpy_ev": 2.960}
{"bond": "N-H", "radicals_formed": "[NH]C(C=O)C(=O)NCS + [H]", "bond_dissociation_enthalpy_ev": 4.436}
{"bond": "C-H", "radicals_formed": "N[C](C=O)C(=O)NCS + [H]", "bond_dissociation_enthalpy_ev": 3.304}
{"bond": "C-H", "radicals_formed": "NC([C]=O)C(=O)NCS + [H]", "bond_dissociation_enthalpy_ev": 4.047}
{"bond": "N-H", "radicals_formed": "NC(C=O)C(=O)[N]CS + [H]", "bond_dissociation_enthalpy_ev": 4.892}
{"bond": "C-H", "radicals_formed": "NC(C=O)C(=O)N[CH]S + [H]", "bond_dissociation_enthalpy_ev": 3.975}
{"bond": "S-H", "radicals_formed": "NC(C=O)C(=O)NC[S] + [H]", "bond_dissociation_enthalpy_ev": 3.829}

NC(C=O)C(=O)NC[N+](=O)[O-]:

{"bond": "C-N", "radicals_formed": "[NH2] + O=C[CH]C(=O)NC[N+](=O)[O-]", "bond_dissociation_enthalpy_ev": 3.463}
{"bond": "C-C", "radicals_formed": "N[CH]C(=O)NC[N+](=O)[O-] + [CH]=O", "bond_dissociation_enthalpy_ev": 2.900}
{"bond": "C-C", "radicals_formed": "N[CH]C=O + O=[C]NC[N+](=O)[O-]", "bond_dissociation_enthalpy_ev": 2.972}
{"bond": "C-N", "radicals_formed": "NC([C]=O)C=O + [NH]C[N+](=O)[O-]", "bond_dissociation_enthalpy_ev": 4.373}
{"bond": "C-N", "radicals_formed": "[NH]C(=O)C(N)C=O + [CH2][N+](=O)[O-]", "bond_dissociation_enthalpy_ev": 4.419}
{"bond": "N-H", "radicals_formed": "[NH]C(C=O)C(=O)NC[N+](=O)[O-] + [H]", "bond_dissociation_enthalpy_ev": 4.452}
{"bond": "C-H", "radicals_formed": "N[C](C=O)C(=O)NC[N+](=O)[O-] + [H]", "bond_dissociation_enthalpy_ev": 3.107}
{"bond": "C-H", "radicals_formed": "NC([C]=O)C(=O)NC[N+](=O)[O-] + [H]", "bond_dissociation_enthalpy_ev": 4.065}
{"bond": "N-H", "radicals_formed": "NC(C=O)C(=O)[N]C[N+](=O)[O-] + [H]", "bond_dissociation_enthalpy_ev": 4.973}
{"bond": "C-H", "radicals_formed": "NC(C=O)C(=O)N[CH][N+](=O)[O-] + [H]", "bond_dissociation_enthalpy_ev": 3.861}
{"bond": "C-N", "radicals_formed": "[CH2]NC(=O)C(N)C=O + O=[N+][O-]", "bond_dissociation_enthalpy_ev": 2.365}

NC(C=O)C(=O)NCc1ccccc1:

{"bond": "C-N", "radicals_formed": "[NH2] + O=C[CH]C(=O)NCc1ccccc1", "bond_dissociation_enthalpy_ev": 3.452}
{"bond": "C-C", "radicals_formed": "N[CH]C(=O)NCc1ccccc1 + [CH]=O", "bond_dissociation_enthalpy_ev": 3.164}
{"bond": "C-C", "radicals_formed": "N[CH]C=O + O=[C]NCc1ccccc1", "bond_dissociation_enthalpy_ev": 2.882}
{"bond": "C-N", "radicals_formed": "NC([C]=O)C=O + [NH]Cc1ccccc1", "bond_dissociation_enthalpy_ev": 4.443}
{"bond": "C-N", "radicals_formed": "[NH]C(=O)C(N)C=O + [CH2]c1ccccc1", "bond_dissociation_enthalpy_ev": 3.864}
{"bond": "C-C", "radicals_formed": "[CH2]NC(=O)C(N)C=O + [c]1ccccc1", "bond_dissociation_enthalpy_ev": 4.152}
{"bond": "N-H", "radicals_formed": "[NH]C(C=O)C(=O)NCc1ccccc1 + [H]", "bond_dissociation_enthalpy_ev": 4.424}
{"bond": "C-H", "radicals_formed": "N[C](C=O)C(=O)NCc1ccccc1 + [H]", "bond_dissociation_enthalpy_ev": 3.319}
{"bond": "C-H", "radicals_formed": "NC([C]=O)C(=O)NCc1ccccc1 + [H]", "bond_dissociation_enthalpy_ev": 4.048}
{"bond": "N-H", "radicals_formed": "NC(C=O)C(=O)[N]Cc1ccccc1 + [H]", "bond_dissociation_enthalpy_ev": 4.879}
{"bond": "C-H", "radicals_formed": "NC(C=O)C(=O)N[CH]c1ccccc1 + [H]", "bond_dissociation_enthalpy_ev": 3.552}
{"bond": "C-H", "radicals_formed": "NC(C=O)C(=O)NCc1[c]cccc1 + [H]", "bond_dissociation_enthalpy_ev": 4.876}
{"bond": "C-H", "radicals_formed": "NC(C=O)C(=O)NCc1c[c]ccc1 + [H]", "bond_dissociation_enthalpy_ev": 4.880}
{"bond": "C-H", "radicals_formed": "NC(C=O)C(=O)NCc1cc[c]cc1 + [H]", "bond_dissociation_enthalpy_ev": 4.890}